## Computed conformers of CCO[C@@H]1CC[C@H](C(=O)O)[C@@H](C#N)C1 (gas phase, atoms numbered as in the SMILES, hydrogens last, ±0.004 eV)

conformer	shape	energy above the lowest (eV)
1	C1-C2-O3-C4 178°; C2-O3-C4-C5 -159°; C6-C7-C8-O9 -134°; C7-C8-O10-H26 178°; O3 on C4 equatorial; C8 on C7 axial; C12 on C11 axial	0.000
2	C1-C2-O3-C4 178°; C2-O3-C4-C5 -158°; C6-C7-C8-O9 17°; C7-C8-O10-H26 -177°; O3 on C4 equatorial; C8 on C7 axial; C12 on C11 axial	0.032
3	C1-C2-O3-C4 -84°; C2-O3-C4-C5 -88°; C6-C7-C8-O9 -135°; C7-C8-O10-H26 177°; O3 on C4 equatorial; C8 on C7 axial; C12 on C11 axial	0.043
4	C1-C2-O3-C4 82°; C2-O3-C4-C5 -151°; C6-C7-C8-O9 16°; C7-C8-O10-H26 -177°; O3 on C4 equatorial; C8 on C7 axial; C12 on C11 axial	0.070
5	C1-C2-O3-C4 173°; C2-O3-C4-C5 53°; C6-C7-C8-O9 12°; C7-C8-O10-H26 -177°; O3 on C4 equatorial; C8 on C7 axial; C12 on C11 axial	0.130